# Calculated conformers (isolated molecules, atoms numbered as in the SMILES, hydrogens last, from a machine-learned potential, ±0.004 eV)

## C#C[C@H](OC(F)(F)F)N(C)c1oncc1[N+](=O)[O-]

| conformer | shape | ΔE (eV) |
| --- | --- | --- |
| 1 | C2-C3-O4-C5 143°; C3-O4-C5-F6 179°; C2-C3-N9-C10 62°; C3-N9-C11-O12 -142°; C14-C15-N16-O17 -173° | 0.000 |
| 2 | C2-C3-O4-C5 117°; C3-O4-C5-F6 -61°; C2-C3-N9-C10 57°; C3-N9-C11-O12 -140°; C14-C15-N16-O17 7° | 0.007 |
| 3 | C2-C3-O4-C5 149°; C3-O4-C5-F6 60°; C2-C3-N9-C10 57°; C3-N9-C11-O12 147°; C14-C15-N16-O17 173° | 0.064 |
| 4 | C2-C3-O4-C5 90°; C3-O4-C5-F6 -59°; C2-C3-N9-C10 50°; C3-N9-C11-O12 -12°; C14-C15-N16-O17 -15° | 0.095 |
| 5 | C2-C3-O4-C5 88°; C3-O4-C5-F6 59°; C2-C3-N9-C10 58°; C3-N9-C11-O12 -9°; C14-C15-N16-O17 -14° | 0.110 |

## C#C[C@H](OC(F)(F)F)[P@](C)c1ncc(OCC)cc1S(C)(=O)=O

| conformer | shape | ΔE (eV) |
| --- | --- | --- |
| 1 | C2-C3-O4-C5 85°; C3-O4-C5-F6 -61°; C2-C3-P9-C10 -64°; C3-P9-C11-N12 25°; C13-C14-O15-C16 180° | 0.000 |
| 2 | C2-C3-O4-C5 95°; C3-O4-C5-F6 -178°; C2-C3-P9-C10 55°; C3-P9-C11-N12 97°; C13-C14-O15-C16 -180° | 0.024 |
| 3 | C2-C3-O4-C5 102°; C3-O4-C5-F6 63°; C2-C3-P9-C10 54°; C3-P9-C11-N12 97°; C13-C14-O15-C16 -5° | 0.103 |
| 4 | C2-C3-O4-C5 -79°; C3-O4-C5-F6 43°; C2-C3-P9-C10 -66°; C3-P9-C11-N12 23°; C13-C14-O15-C16 178° | 0.128 |
| 5 | C2-C3-O4-C5 99°; C3-O4-C5-F6 -177°; C2-C3-P9-C10 28°; C3-P9-C11-N12 9°; C13-C14-O15-C16 0° | 0.147 |

## C#C[C@H](OC(F)(F)F)[P@@](C)c1ncc(OCC)cc1S(C)(=O)=O

| conformer | shape | ΔE (eV) |
| --- | --- | --- |
| 1 | C2-C3-O4-C5 110°; C3-O4-C5-F6 62°; C2-C3-P9-C10 71°; C3-P9-C11-N12 -94°; C13-C14-O15-C16 178° | 0.000 |
| 2 | C2-C3-O4-C5 110°; C3-O4-C5-F6 -178°; C2-C3-P9-C10 71°; C3-P9-C11-N12 -94°; C13-C14-O15-C16 176° | 0.035 |
| 3 | C2-C3-O4-C5 109°; C3-O4-C5-F6 -58°; C2-C3-P9-C10 71°; C3-P9-C11-N12 -95°; C13-C14-O15-C16 -179° | 0.044 |
| 4 | C2-C3-O4-C5 96°; C3-O4-C5-F6 64°; C2-C3-P9-C10 -168°; C3-P9-C11-N12 -57°; C13-C14-O15-C16 179° | 0.148 |
| 5 | C2-C3-O4-C5 96°; C3-O4-C5-F6 -177°; C2-C3-P9-C10 -168°; C3-P9-C11-N12 -58°; C13-C14-O15-C16 180° | 0.190 |

## C#C[C@H](OC)[Si@](C)(CO)c1cccc(C#N)n1

| conformer | shape | ΔE (eV) |
| --- | --- | --- |
| 1 | C2-C3-O4-C5 66°; C2-C3-Si6-C7 61°; C3-Si6-C8-O9 -62°; Si6-C8-O9-H28 -62°; C3-Si6-C10-C11 -68°; hydrogen bond O9-H···N17 2.10 Å | 0.000 |
| 2 | C2-C3-O4-C5 65°; C2-C3-Si6-C7 65°; C3-Si6-C8-O9 -173°; Si6-C8-O9-H28 61°; C3-Si6-C10-C11 -50°; hydrogen bond O9-H···N17 2.10 Å | 0.018 |
| 3 | C2-C3-O4-C5 62°; C2-C3-Si6-C7 -67°; C3-Si6-C8-O9 -58°; Si6-C8-O9-H28 44°; C3-Si6-C10-C11 90°; hydrogen bond O9-H···O4 1.96 Å | 0.025 |
| 4 | C2-C3-O4-C5 66°; C2-C3-Si6-C7 -172°; C3-Si6-C8-O9 63°; Si6-C8-O9-H28 -46°; C3-Si6-C10-C11 120°; hydrogen bond O9-H···O4 2.04 Å | 0.057 |

## C#C[C@H](OC)[Si@@](C)(CO)c1cccc(C#N)n1

| conformer | shape | ΔE (eV) |
| --- | --- | --- |
| 1 | C2-C3-O4-C5 67°; C2-C3-Si6-C7 -51°; C3-Si6-C8-O9 61°; Si6-C8-O9-H28 -46°; C3-Si6-C10-C11 -113°; hydrogen bond O9-H···O4 2.01 Å | 0.000 |
| 2 | C2-C3-O4-C5 70°; C2-C3-Si6-C7 64°; C3-Si6-C8-O9 58°; Si6-C8-O9-H28 60°; C3-Si6-C10-C11 81°; hydrogen bond O9-H···N17 2.09 Å | 0.030 |
| 3 | C2-C3-O4-C5 66°; C2-C3-Si6-C7 179°; C3-Si6-C8-O9 178°; Si6-C8-O9-H28 -58°; C3-Si6-C10-C11 37°; hydrogen bond O9-H···N17 2.09 Å | 0.039 |
| 4 | C2-C3-O4-C5 66°; C2-C3-Si6-C7 49°; C3-Si6-C8-O9 -65°; Si6-C8-O9-H28 49°; C3-Si6-C10-C11 129°; hydrogen bond O9-H···O4 2.03 Å | 0.061 |

## C#C[C@H](OC)c1cc(C(=O)CC)c(/C=N/c2cnnnc2)[nH]1

| conformer | shape | ΔE (eV) |
| --- | --- | --- |
| 1 | C2-C3-O4-C5 -58°; C2-C3-C6-C7 -12°; C7-C8-C9-O10 -179°; C8-C9-C11-C12 179°; C8-C13-C14-N15 178° | 0.000 |
| 2 | C2-C3-O4-C5 64°; C2-C3-C6-C7 -122°; C7-C8-C9-O10 177°; C8-C9-C11-C12 179°; C8-C13-C14-N15 -180° | 0.029 |
| 3 | C2-C3-O4-C5 171°; C2-C3-C6-C7 -119°; C7-C8-C9-O10 -177°; C8-C9-C11-C12 178°; C8-C13-C14-N15 179° | 0.045 |
| 4 | C2-C3-O4-C5 -63°; C2-C3-C6-C7 -174°; C7-C8-C9-O10 180°; C8-C9-C11-C12 -80°; C8-C13-C14-N15 179° | 0.057 |
| 5 | C2-C3-O4-C5 64°; C2-C3-C6-C7 -73°; C7-C8-C9-O10 180°; C8-C9-C11-C12 81°; C8-C13-C14-N15 -179° | 0.068 |